**Heats of reaction, calculated (gas phase, 298.15 K, from a machine-learned potential, ±3 kJ/mol)**

reaction	heat of reaction (kJ/mol)	Gibbs energy of reaction (kJ/mol)
CN(C)C1CCC(CO)CC1 + ClCl -> CN(C)C1CCC(CO)CC1Cl + Cl	-128.8	-124.8
CC(=O)C1(CN)NCC(OC(F)(F)F)c2cnccc21 + ClCl -> CC(=O)C1(CN)NCC(Cl)(OC(F)(F)F)c2cnccc21 + Cl	-104.6	-100.0
CCOC1(OC)CC1(C)N + C -> CC + COC1(OC)CC1(C)N	24.6	21.4
NC1CCCC(C=O)O1 + OO -> NC1CCCC(C(=O)O)O1 + O	-368.6	-360.7
N#CCNC(=O)CS + ClCl -> N#CC(Cl)NC(=O)CS + Cl	-104.8	-102.0
C#CCSC[N+](=O)[O-] + ClCl -> C#CC(Cl)SC[N+](=O)[O-] + Cl	-100.2	-97.9
CC(=O)CNS(=O)(=O)CS + O -> CC(O)(O)CNS(=O)(=O)CS	-24.4	28.0
C=CCC1NC1CC#N + ClCl -> C=CC(Cl)C1NC1CC#N + Cl	-121.4	-118.4